Isomers, computed (gas phase, 298.15 K, ±0.9 kJ/mol)

C11H21F2N3O2S:

| isomer | ΔH relative to the lowest isomer listed (kJ/mol) |
| --- | --- |
| C[C@H]1C[C@]2(S(N)(=O)=O)C[C@H](C)[C@@H](N)C[C@]2(C(F)F)N1 | 0 |
| C[C@H]1C[C@]2(S(N)(=O)=O)C[C@@H](C)N[C@]2(C(F)F)C[C@H]1N | 10 |
| C[C@H]1C[C@]2(S(N)(=O)=O)C[C@@H](C)N[C@@]2(C(F)F)C[C@@H]1N | 61 |
| C[C@H]1C[C@@]2(S(N)(=O)=O)C[C@H](C)[C@H](N)C[C@]2(C(F)F)N1 | 70 |

C8H15NSi:

| isomer | ΔH relative to the lowest isomer listed (kJ/mol) |
| --- | --- |
| C=C[C@H]([SiH3])N/C=C\C1CC1 | 0 |
| C=C[C@H]([SiH3])N/C=C/C1CC1 | 4 |

C5H8F3O2P:

| isomer | ΔH relative to the lowest isomer listed (kJ/mol) |
| --- | --- |
| CP(C)[C@H]1O[C@@H]1OC(F)(F)F | 0 |
| CP(C)[C@H]1O[C@H]1OC(F)(F)F | 4 |